# Calculated reaction thermochemistry (gas phase, 298.15 K, from a machine-learned potential, ±0.6 kcal/mol)

{"reaction": "CSC1CCCCC1F + chlorine (ClCl) -> CSC1(Cl)CCCCC1F + hydrogen chloride (Cl)", "delta_h_kcal_per_mol": -29.6, "delta_g_kcal_per_mol": -28.3}
{"reaction": "COCCl + chlorine (ClCl) -> ClCOCCl + hydrogen chloride (Cl)", "delta_h_kcal_per_mol": -30.8, "delta_g_kcal_per_mol": -29.8}
{"reaction": "CC(C)(C)c1ncno1 + chlorine (ClCl) -> CC(C)(CCl)c1ncno1 + hydrogen chloride (Cl)", "delta_h_kcal_per_mol": -27.4, "delta_g_kcal_per_mol": -26.9}
{"reaction": "COCC=CC=O + chlorine (ClCl) -> O=CC=CCOCCl + hydrogen chloride (Cl)", "delta_h_kcal_per_mol": -31.6, "delta_g_kcal_per_mol": -30.8}